Vibrations (calculated, isolated molecules, harmonic):

**FC(F)\C=C/C=C/C=C/C(F)F, C8H8F4**

Frequencies (harmonic, cm-1): 13, 31, 54, 74, 99, 150, 206, 232, 252, 259, 364, 390, 454, 491, 514, 534, 624, 632, 732, 779, 838, 901, 958, 972, 996, 1029, 1062, 1080, 1083, 1118, 1165, 1172, 1198, 1235, 1272, 1316, 1326, 1337, 1372, 1379, 1408, 1423, 1462, 1641, 1697, 1709, 3077, 3101, 3147, 3153, 3155, 3182, 3191, 3212
Zero-point energy: 384 kJ/mol
Entropy at 298.15 K (vibrations below 60 cm^-1 counted as 60): 468.3 J/(mol K)
Rotational constants (GHz): 3.125, 0.216, 0.210

**FC(F)\C=C/C=C/C=C\C(F)F, C8H8F4**

Frequencies (harmonic, cm-1): 20, 27, 30, 66, 117, 123, 169, 242, 279, 327, 349, 425, 453, 504, 513, 568, 576, 654, 696, 771, 799, 882, 957, 1002, 1019, 1020, 1021, 1087, 1089, 1126, 1143, 1155, 1188, 1256, 1260, 1295, 1338, 1371, 1371, 1384, 1387, 1450, 1482, 1636, 1698, 1702, 3126, 3127, 3158, 3160, 3171, 3178, 3195, 3195
Zero-point energy: 385 kJ/mol
Entropy at 298.15 K (vibrations below 60 cm^-1 counted as 60): 462.4 J/(mol K)
Rotational constants (GHz): 3.006, 0.219, 0.217

**FC(F)/C=C/C=C\C=C/Cl, C7H7ClF2**

Frequencies (harmonic, cm-1): 29, 44, 72, 110, 150, 171, 225, 311, 369, 431, 465, 539, 540, 615, 720, 731, 773, 808, 872, 936, 976, 1014, 1020, 1084, 1087, 1161, 1179, 1228, 1260, 1288, 1330, 1365, 1371, 1410, 1460, 1604, 1667, 1705, 3100, 3161, 3170, 3181, 3188, 3196, 3232
Zero-point energy: 325 kJ/mol
Entropy at 298.15 K (vibrations below 60 cm^-1 counted as 60): 432.3 J/(mol K)
Rotational constants (GHz): 4.687, 0.270, 0.267